Tautomeric equilibria (computed, gas phase, 298.15 K, from a machine-learned potential, ±0.5 kcal/mol)

tautomer A: tautomer B | ΔH (A to B) (kcal/mol) | ΔG (A to B) (kcal/mol) | B at equilibrium (%)
- CC#CC#CCC(=O)O: CC#CC#CC=C(O)O | 14.8 | 14.9 | <1
- CS(=O)(=O)c1nnccc1NC1CCCCSC1: CS(=O)(=O)c1n[nH]ccc1=NC1CCCCSC1 | 14.2 | 13.8 | <1
- CC(=O)c1cc(C(F)(F)F)[nH]n1: C=C(O)c1cc(C(F)(F)F)n[nH]1 | 10.0 | 10.6 | <1
- CC(=O)c1cc(C(F)(F)F)[nH]n1: CC(=O)c1cc(C(F)(F)F)n[nH]1 | -2.3 | -2.1 | 97
- CC(=O)c1cc(C(F)(F)F)[nH]n1: C=C(O)c1cc(C(F)(F)F)[nH]n1 | 10.3 | 11.1 | <1
- CC(=O)c1cc(C(F)(F)F)[nH]n1: CC(=O)C1C=C(C(F)(F)F)N=N1 | 30.7 | 30.5 | <1
- Clc1ccc2nc(Cl)[nH]c2c1: Clc1ccc2[nH]c(Cl)nc2c1 | 0.1 | 0.1 | 46